Calculated conformers (gas phase, atoms numbered as in the SMILES, hydrogens last, ±0.4 kJ/mol):

CO[C@@H]1CCN(/C=N/OC(C)=O)[C@@]2(OC)NCC[C@@H]12:

{"conformer": "1", "shape": "C1-O2-C3-C4 -76°; C5-N6-C7-N8 -8°; C7-N8-O9-C10 147°; N8-O9-C10-C11 172°; N6-C13-O14-C15 -66°", "delta_e_kj_per_mol": 0.0}
{"conformer": "2", "shape": "C1-O2-C3-C4 -77°; C5-N6-C7-N8 1°; C7-N8-O9-C10 172°; N8-O9-C10-C11 176°; N6-C13-O14-C15 55°", "delta_e_kj_per_mol": 5.6}
{"conformer": "3", "shape": "C1-O2-C3-C4 -72°; C5-N6-C7-N8 -8°; C7-N8-O9-C10 -83°; N8-O9-C10-C11 -169°; N6-C13-O14-C15 55°", "delta_e_kj_per_mol": 6.8}
{"conformer": "4", "shape": "C1-O2-C3-C4 -76°; C5-N6-C7-N8 -157°; C7-N8-O9-C10 158°; N8-O9-C10-C11 176°; N6-C13-O14-C15 -173°; hydrogen bond N16-H···N8 2.05 Å", "delta_e_kj_per_mol": 9.9}
{"conformer": "5", "shape": "C1-O2-C3-C4 -66°; C5-N6-C7-N8 -6°; C7-N8-O9-C10 -178°; N8-O9-C10-C11 178°; N6-C13-O14-C15 -66°", "delta_e_kj_per_mol": 10.3}

CO[C@@H]1CCN(/C=N/OC(C)=O)[C@@]2(OC)NCC[C@H]12:

{"conformer": "1", "shape": "C1-O2-C3-C4 -79°; C5-N6-C7-N8 12°; C7-N8-O9-C10 -171°; N8-O9-C10-C11 -177°; N6-C13-O14-C15 63°", "delta_e_kj_per_mol": 0.0}
{"conformer": "2", "shape": "C1-O2-C3-C4 -67°; C5-N6-C7-N8 -1°; C7-N8-O9-C10 -76°; N8-O9-C10-C11 -168°; N6-C13-O14-C15 62°", "delta_e_kj_per_mol": 3.1}
{"conformer": "3", "shape": "C1-O2-C3-C4 -67°; C5-N6-C7-N8 3°; C7-N8-O9-C10 -179°; N8-O9-C10-C11 -180°; N6-C13-O14-C15 61°", "delta_e_kj_per_mol": 4.7}
{"conformer": "4", "shape": "C1-O2-C3-C4 -82°; C5-N6-C7-N8 149°; C7-N8-O9-C10 171°; N8-O9-C10-C11 178°; N6-C13-O14-C15 69°; hydrogen bond N16-H···N8 2.00 Å", "delta_e_kj_per_mol": 5.3}
{"conformer": "5", "shape": "C1-O2-C3-C4 -81°; C5-N6-C7-N8 151°; C7-N8-O9-C10 106°; N8-O9-C10-C11 169°; N6-C13-O14-C15 68°; hydrogen bond N16-H···N8 2.00 Å", "delta_e_kj_per_mol": 6.4}

CO[C@@H]1CCN(/C=N/OC(C)=O)[C@]2(OC)NCC[C@@H]12:

{"conformer": "1", "shape": "C1-O2-C3-C4 -74°; C5-N6-C7-N8 -13°; C7-N8-O9-C10 -93°; N8-O9-C10-C11 -169°; N6-C13-O14-C15 -64°", "delta_e_kj_per_mol": 0.0}
{"conformer": "2", "shape": "C1-O2-C3-C4 -75°; C5-N6-C7-N8 -12°; C7-N8-O9-C10 180°; N8-O9-C10-C11 -1°; N6-C13-O14-C15 -65°", "delta_e_kj_per_mol": 2.1}
{"conformer": "3", "shape": "C1-O2-C3-C4 -72°; C5-N6-C7-N8 14°; C7-N8-O9-C10 -178°; N8-O9-C10-C11 1°; N6-C13-O14-C15 -65°", "delta_e_kj_per_mol": 2.8}
{"conformer": "4", "shape": "C1-O2-C3-C4 -156°; C5-N6-C7-N8 -11°; C7-N8-O9-C10 157°; N8-O9-C10-C11 173°; N6-C13-O14-C15 -62°", "delta_e_kj_per_mol": 4.3}
{"conformer": "5", "shape": "C1-O2-C3-C4 -155°; C5-N6-C7-N8 -153°; C7-N8-O9-C10 -178°; N8-O9-C10-C11 177°; N6-C13-O14-C15 -68°; hydrogen bond N16-H···N8 1.96 Å", "delta_e_kj_per_mol": 8.4}

CO[C@@H]1CCN[C@H](C(=O)O)[C@H]1[N+](=O)[O-]:

{"conformer": "1", "shape": "C1-O2-C3-C4 -84°; N6-C7-C8-O9 -37°; C7-C8-O10-H25 175°; C7-C11-N12-O13 73°; O2 on C3 equatorial; C8 on C7 equatorial; N12 on C11 equatorial", "delta_e_kj_per_mol": 0.0}
{"conformer": "2", "shape": "C1-O2-C3-C4 -161°; N6-C7-C8-O9 -169°; C7-C8-O10-H25 176°; C7-C11-N12-O13 139°; O2 on C3 axial; C8 on C7 axial; N12 on C11 axial", "delta_e_kj_per_mol": 1.3}
{"conformer": "3", "shape": "C1-O2-C3-C4 -163°; N6-C7-C8-O9 -174°; C7-C8-O10-H25 178°; C7-C11-N12-O13 4°; O2 on C3 axial; C8 on C7 axial; N12 on C11 axial", "delta_e_kj_per_mol": 2.8}
{"conformer": "4", "shape": "C1-O2-C3-C4 -80°; N6-C7-C8-O9 34°; C7-C8-O10-H25 -177°; C7-C11-N12-O13 -129°; O2 on C3 equatorial; C8 on C7 equatorial; N12 on C11 equatorial", "delta_e_kj_per_mol": 4.0}
{"conformer": "5", "shape": "C1-O2-C3-C4 56°; N6-C7-C8-O9 -33°; C7-C8-O10-H25 175°; C7-C11-N12-O13 -118°; O2 on C3 equatorial; C8 on C7 equatorial; N12 on C11 equatorial", "delta_e_kj_per_mol": 9.1}